# Computed conformers of C#CC[C@H](C=C)O/C=C\CC(=O)O (gas phase, atoms numbered as in the SMILES, hydrogens last, from a machine-learned potential, ±0.4 kJ/mol)

conformer	shape	ΔE (kJ/mol)
1	C2-C3-C4-C5 -62°; C3-C4-C5-C6 -115°; C3-C4-O7-C8 -159°; C4-O7-C8-C9 -178°; C8-C9-C10-C11 -143°	0.0
2	C2-C3-C4-C5 -66°; C3-C4-C5-C6 118°; C3-C4-O7-C8 -169°; C4-O7-C8-C9 172°; C8-C9-C10-C11 -149°	0.7
3	C2-C3-C4-C5 -172°; C3-C4-C5-C6 -115°; C3-C4-O7-C8 -159°; C4-O7-C8-C9 -170°; C8-C9-C10-C11 141°	1.5
4	C2-C3-C4-C5 64°; C3-C4-C5-C6 -123°; C3-C4-O7-C8 -70°; C4-O7-C8-C9 131°; C8-C9-C10-C11 -120°	2.7
5	C2-C3-C4-C5 -65°; C3-C4-C5-C6 119°; C3-C4-O7-C8 -169°; C4-O7-C8-C9 -178°; C8-C9-C10-C11 -115°	3.3